Proton affinities (calculated, isolated molecules, 298.15 K, ±0.5 kcal/mol)

CC1CCN(Br)CC1

ion formed,atom,proton affinity (kcal/mol)
CC1CC[NH+](Br)CC1,N,217.7

NC(=O)c1cnc(O)nc1

ion formed,atom,proton affinity (kcal/mol)
NC(=O)c1cnc(O)[nH+]c1,N,212.4
NC(=[OH+])c1cnc(O)nc1,O,204.0
NC(=O)c1cnc([OH2+])nc1,O,171.8

CSCNC(=O)OCO

ion formed,atom,proton affinity (kcal/mol)
CSCNC(=[OH+])OCO,O,207.9
C[SH+]CNC(=O)OCO,S,201.6
CSCNC(=O)[OH+]CO,O,178.5

O=[N+]([O-])c1cccc(Cl)n1

ion formed,atom,proton affinity (kcal/mol)
O=[N+]([O-])c1cccc(Cl)[nH+]1,N,203.3

O=Cc1cccc(NCF)c1

ion formed,atom,proton affinity (kcal/mol)
[OH+]=Cc1cccc(NCF)c1,O,202.7
O=Cc1cccc([NH2+]CF)c1,N,202.0